Bond dissociation enthalpies, calculated (gas phase, 298.15 K, from a machine-learned potential, ±2 kJ/mol):

**C=CCC(N)(O)C#CC**

bond	radicals formed	bond dissociation enthalpy (kJ/mol)
C-C	allyl radical ([CH2]C=C) + CC#C[C](N)O	260
C-N	C=CC[C](O)C#CC + amino radical ([NH2])	324
C-O	C=CC[C](N)C#CC + hydroxyl radical ([OH])	345
C-H	C=C[CH]C(N)(O)C#CC + hydrogen atom ([H])	376
C-H	[CH2]C#CC(N)(O)CC=C + hydrogen atom ([H])	382
N-H	C=CCC([NH])(O)C#CC + hydrogen atom ([H])	429
C-C	vinyl radical ([CH]=C) + [CH2]C(N)(O)C#CC	433
O-H	C=CCC(N)([O])C#CC + hydrogen atom ([H])	444
C-H	C=[C]CC(N)(O)C#CC + hydrogen atom ([H])	453
C-H	[CH]=CCC(N)(O)C#CC + hydrogen atom ([H])	467
C-C	C=CC[C](N)O + [C]#CC	490
C-C	[C]#CC(N)(O)CC=C + methyl radical ([CH3])	526

**O=C(O)c1ccc2c([N+](=O)[O-])c[nH]c2c1**

bond	radicals formed	bond dissociation enthalpy (kJ/mol)
C-N	O=C(O)c1ccc2[c]c[nH]c2c1 + O=[N+][O-]	336
N-H	O=C(O)c1ccc2c(c1)[N]C=C2[N+](=O)[O-] + hydrogen atom ([H])	406
C-C	O=[C]O + O=[N+]([O-])c1c[nH]c2c[c]ccc12	451
C-O	O=[C]c1ccc2c([N+](=O)[O-])c[nH]c2c1 + hydroxyl radical ([OH])	459
O-H	[O]C(=O)c1ccc2c([N+](=O)[O-])c[nH]c2c1 + hydrogen atom ([H])	459
C-H	O=C(O)c1[c]cc2c([N+](=O)[O-])c[nH]c2c1 + hydrogen atom ([H])	479
C-H	O=C(O)c1[c]c2[nH]cc([N+](=O)[O-])c2cc1 + hydrogen atom ([H])	483
C-H	O=C(O)c1c[c]c2c([N+](=O)[O-])c[nH]c2c1 + hydrogen atom ([H])	483
C-H	O=C(O)c1ccc2c([N+](=O)[O-])[c][nH]c2c1 + hydrogen atom ([H])	511

**c1csc(-c2ccon2)c1**

bond	radicals formed	bond dissociation enthalpy (kJ/mol)
C-H	[c]1ccsc1-c1ccon1 + hydrogen atom ([H])	483
C-H	[c]1csc(-c2ccon2)c1 + hydrogen atom ([H])	485
C-H	[c]1ccc(-c2ccon2)s1 + hydrogen atom ([H])	493
C-H	[c]1cc(-c2cccs2)no1 + hydrogen atom ([H])	497
C-H	[c]1conc1-c1cccs1 + hydrogen atom ([H])	508
C-C	[c]1cccs1 + [c]1ccon1	537